# Calculated conformers of NC/C=C\[C@H]1C[C@H]1c1ccc([N+](=O)[O-])cc1 (isolated molecules, atoms numbered as in the SMILES, hydrogens last, from a machine-learned potential, ±0.1 kcal/mol)

conformer,shape,ΔE (kcal/mol)
1,H17-N1-C2-C3 -56°; N1-C2-C3-C4 122°; C3-C4-C5-C6 -141°; C6-C7-C8-C9 20°; C10-C11-N12-O13 -179°,0.00
2,H17-N1-C2-C3 -63°; N1-C2-C3-C4 -120°; C3-C4-C5-C6 150°; C6-C7-C8-C9 -35°; C10-C11-N12-O13 -179°,0.84
3,H17-N1-C2-C3 -177°; N1-C2-C3-C4 -126°; C3-C4-C5-C6 151°; C6-C7-C8-C9 145°; C10-C11-N12-O13 180°,0.91
4,H17-N1-C2-C3 -64°; N1-C2-C3-C4 127°; C3-C4-C5-C6 148°; C6-C7-C8-C9 157°; C10-C11-N12-O13 1°,1.01
5,H17-N1-C2-C3 174°; N1-C2-C3-C4 87°; C3-C4-C5-C6 172°; C6-C7-C8-C9 140°; C10-C11-N12-O13 179°,1.13